# Conformers (calculated, isolated molecules, atoms numbered as in the SMILES, hydrogens last, from a machine-learned potential, ±0.4 kJ/mol)

## N#Cc1ccc(C2CCCC2)cc1 ((4-cyanophenyl)cyclopentane)

| conformer | shape | ΔE (kJ/mol) |
| --- | --- | --- |
| 1 | C5-C6-C7-C8 -59° | 0.00 |
| 2 | C5-C6-C7-C8 64° | 0.54 |
| 3 | C5-C6-C7-C8 95° | 2.49 |
| 4 | C5-C6-C7-C8 -11° | 2.95 |

## NC(=O)[C@@H]1CC[C@@H](B(O)O)C1

| conformer | shape | ΔE (kJ/mol) |
| --- | --- | --- |
| 1 | H12-N1-C2-O3 0°; N1-C2-C4-C5 -143°; C6-C7-B8-O9 -106°; C7-B8-O9-H20 -2°; C7-B8-O10-H21 -177° | 0.00 |
| 2 | H12-N1-C2-O3 1°; N1-C2-C4-C5 -106°; C6-C7-B8-O9 -172°; C7-B8-O9-H20 2°; C7-B8-O10-H21 -3° | 10.66 |
| 3 | H12-N1-C2-O3 0°; N1-C2-C4-C5 -118°; C6-C7-B8-O9 71°; C7-B8-O9-H20 -178°; C7-B8-O10-H21 178° | 14.41 |
| 4 | H12-N1-C2-O3 174°; N1-C2-C4-C5 -119°; C6-C7-B8-O9 85°; C7-B8-O9-H20 -176°; C7-B8-O10-H21 177° | 14.83 |
| 5 | H12-N1-C2-O3 -179°; N1-C2-C4-C5 -123°; C6-C7-B8-O9 50°; C7-B8-O9-H20 178°; C7-B8-O10-H21 -178° | 15.69 |

## NC(=O)[C@@H]1CC[C@@H](C(=O)O)C1

| conformer | shape | ΔE (kJ/mol) |
| --- | --- | --- |
| 1 | H12-N1-C2-O3 4°; N1-C2-C4-C5 -102°; C6-C7-C8-O9 96°; C7-C8-O10-H20 178° | 0.00 |
| 2 | H12-N1-C2-O3 175°; N1-C2-C4-C5 -130°; C6-C7-C8-O9 98°; C7-C8-O10-H20 177° | 0.76 |
| 3 | H12-N1-C2-O3 174°; N1-C2-C4-C5 -127°; C6-C7-C8-O9 98°; C7-C8-O10-H20 177° | 0.88 |
| 4 | H12-N1-C2-O3 176°; N1-C2-C4-C5 -158°; C6-C7-C8-O9 95°; C7-C8-O10-H20 177° | 3.71 |
| 5 | H12-N1-C2-O3 3°; N1-C2-C4-C5 -120°; C6-C7-C8-O9 -110°; C7-C8-O10-H20 -179° | 5.44 |

## NC(=O)[C@@H]1CC[C@H](C(=O)O)C1

| conformer | shape | ΔE (kJ/mol) |
| --- | --- | --- |
| 1 | H12-N1-C2-O3 4°; N1-C2-C4-C5 74°; C6-C7-C8-O9 -96°; C7-C8-O10-H20 -177°; hydrogen bond N1-H···O9 2.03 Å | 0.00 |
| 2 | H12-N1-C2-O3 5°; N1-C2-C4-C5 107°; C6-C7-C8-O9 -91°; C7-C8-O10-H20 -177°; hydrogen bond N1-H···O9 2.02 Å | 1.58 |
| 3 | H12-N1-C2-O3 164°; N1-C2-C4-C5 -167°; C6-C7-C8-O9 -127°; C7-C8-O10-H20 -180° | 10.08 |

## NC(=O)[C@@H]1CC[C@H](C(F)(F)F)C1

| conformer | shape | ΔE (kJ/mol) |
| --- | --- | --- |
| 1 | H13-N1-C2-O3 2°; N1-C2-C4-C5 -108°; C6-C7-C8-F9 62° | 0.00 |
| 2 | H13-N1-C2-O3 8°; N1-C2-C4-C5 -162°; C6-C7-C8-F9 62° | 0.27 |
| 3 | H13-N1-C2-O3 173°; N1-C2-C4-C5 68°; C6-C7-C8-F9 179° | 3.20 |
| 4 | H13-N1-C2-O3 -7°; N1-C2-C4-C5 57°; C6-C7-C8-F9 62° | 7.88 |

## NC(=O)[C@@H]1CC[C@@H](C2CCC2)C1

| conformer | shape | ΔE (kJ/mol) |
| --- | --- | --- |
| 1 | H13-N1-C2-O3 3°; N1-C2-C4-C5 -147°; C6-C7-C8-C9 -69° | 0.00 |
| 2 | H13-N1-C2-O3 -179°; N1-C2-C4-C5 -133°; C6-C7-C8-C9 -173° | 0.25 |
| 3 | H13-N1-C2-O3 -172°; N1-C2-C4-C5 -86°; C6-C7-C8-C9 -174° | 0.46 |
| 4 | H13-N1-C2-O3 179°; N1-C2-C4-C5 -83°; C6-C7-C8-C9 -177° | 2.88 |
| 5 | H13-N1-C2-O3 -3°; N1-C2-C4-C5 -85°; C6-C7-C8-C9 49° | 5.29 |